One bond to hydrogen stretched or pressed, computed positions (Å) and forces (kcal/mol/Å, ±0.2). Atoms in the order of the SMILES, hydrogens last

molecule	bond	relaxed length (Å)	length (Å)	force on H, away from its neighbour (kcal/mol/Å)	energy above the relaxed shape (kcal/mol)
CC(=O)/C=C/C=C\CCO	O10–H22	0.961	1.057	-80.9	4.4
N[C@](O)(CCO)Cc1ccccc1	C4–H18	1.094	1.007	83.4	3.3
C=C(C)/C=N/CCOC	C7–H19	1.098	1.009	81.8	3.3
O=C(NCF)NCF	C7–H14	1.086	1.412	-104.6	23.1

CC(=O)/C=C/C=C\CCO

Positions:
C1 0.589 3.132 -0.126
C2 -0.360 2.909 1.025
O3 -0.859 3.845 1.622
C4 -0.688 1.528 1.429
C5 -0.186 0.428 0.839
C6 -0.542 -0.917 1.252
C7 -0.078 -2.050 0.696
C8 0.858 -2.145 -0.468
C9 0.095 -2.280 -1.784
O10 -0.678 -1.130 -2.071
H11 0.699 4.200 -0.286
H12 1.563 2.693 0.091
H13 0.211 2.662 -1.034
H14 -1.382 1.449 2.256
H15 0.495 0.536 0.006
H16 -1.237 -0.993 2.080
H17 -0.446 -2.990 1.093
H18 1.504 -1.270 -0.532
H19 1.501 -3.019 -0.347
H20 0.797 -2.381 -2.610
H21 -0.533 -3.177 -1.764
H22 -1.390 -1.021 -1.297

Forces:
C1 0.6 -0.9 -0.3
C2 0.0 0.5 0.0
O3 -0.1 -0.1 0.1
C4 0.4 0.0 -0.4
C5 0.1 -0.8 -0.1
C6 -0.3 1.1 0.2
C7 -0.2 -0.7 0.0
C8 1.3 0.0 0.2
C9 -2.8 -0.9 2.1
O10 -54.2 10.1 55.7
H11 0.0 0.2 0.1
H12 -0.6 0.3 -0.1
H13 0.1 0.1 0.3
H14 -0.4 0.0 0.5
H15 -0.2 0.0 0.2
H16 0.1 -0.2 -0.2
H17 0.1 0.2 -0.1
H18 -0.4 -0.3 0.1
H19 -0.1 0.2 0.0
H20 0.1 0.7 -0.3
H21 0.6 0.2 0.0
H22 55.8 -9.9 -57.8

N[C@](O)(CCO)Cc1ccccc1

Positions:
N1 0.944 1.059 -0.970
C2 1.066 -0.345 -0.664
O3 2.080 -0.481 0.342
C4 1.512 -1.108 -1.913
C5 0.582 -1.014 -3.117
O6 0.462 0.297 -3.624
C7 -0.272 -0.870 -0.124
C8 -0.806 -0.085 1.043
C9 -0.336 -0.305 2.339
C10 -0.818 0.444 3.406
C11 -1.779 1.427 3.194
C12 -2.256 1.653 1.908
C13 -1.772 0.901 0.843
H14 0.603 1.558 -0.157
H15 1.864 1.428 -1.182
H16 2.322 -1.409 0.407
H17 2.498 -0.731 -2.194
H18 1.619 -2.078 -1.666
H19 -0.402 -1.428 -2.868
H20 0.990 -1.626 -3.920
H21 0.355 0.873 -2.853
H22 -0.123 -1.914 0.162
H23 -1.006 -0.855 -0.929
H24 0.417 -1.063 2.510
H25 -0.445 0.259 4.404
H26 -2.154 2.008 4.023
H27 -3.007 2.411 1.734
H28 -2.149 1.077 -0.157

Forces:
N1 0.0 0.6 0.6
C2 0.3 1.8 -1.5
O3 0.2 -0.5 -0.1
C4 -8.0 75.7 -18.8
C5 0.1 2.2 -0.1
O6 -0.7 -0.6 -0.6
C7 0.1 -0.3 0.3
C8 0.0 -0.3 0.4
C9 0.1 0.2 -0.1
C10 -0.3 0.0 -0.3
C11 0.3 -0.4 -0.7
C12 -0.3 0.5 0.4
C13 0.0 -0.1 -0.1
H14 0.0 0.1 0.0
H15 -0.3 -0.3 0.0
H16 -0.1 0.3 0.3
H17 -0.7 1.5 -0.4
H18 8.8 -80.4 20.5
H19 0.4 0.1 -0.1
H20 -0.1 0.0 -0.1
H21 0.2 0.0 0.2
H22 -0.1 0.0 0.0
H23 0.0 0.1 -0.2
H24 -0.1 0.0 0.0
H25 0.2 0.0 0.1
H26 -0.2 0.2 0.3
H27 0.2 -0.2 0.0
H28 0.0 0.0 0.1

C=C(C)/C=N/CCOC

Positions:
C1 2.647 1.986 -0.704
C2 2.105 0.761 -0.696
C3 2.891 -0.489 -0.457
C4 0.665 0.629 -0.931
N5 0.089 -0.505 -0.932
C6 -1.345 -0.507 -1.141
C7 -2.051 -0.934 0.125
O8 -1.899 0.088 1.083
C9 -2.435 -0.287 2.330
H10 2.036 2.860 -0.881
H11 3.703 2.138 -0.533
H12 2.798 -1.164 -1.307
H13 2.499 -1.023 0.407
H14 3.941 -0.260 -0.293
H15 0.111 1.559 -1.104
H16 -1.724 0.477 -1.446
H17 -1.578 -1.229 -1.924
H18 -1.615 -1.869 0.494
H19 -3.030 -1.091 -0.063
H20 -1.930 -1.175 2.723
H21 -3.506 -0.497 2.255
H22 -2.281 0.544 3.013

Forces:
C1 0.2 -0.9 0.1
C2 0.0 0.6 -0.1
C3 -0.3 0.0 0.4
C4 0.9 0.1 -0.1
N5 -0.6 0.1 -0.6
C6 2.1 0.2 0.4
C7 74.3 9.5 13.4
O8 1.4 2.2 2.4
C9 0.4 0.3 -0.8
H10 -0.1 0.3 0.0
H11 -0.3 0.0 -0.1
H12 0.0 -0.3 -0.2
H13 0.1 0.1 -0.2
H14 0.3 0.1 0.0
H15 -0.2 0.1 0.2
H16 0.0 -0.2 0.1
H17 0.0 -0.1 -0.2
H18 2.1 0.2 0.0
H19 -79.5 -12.1 -15.1
H20 -0.1 0.1 0.0
H21 -0.3 -0.2 0.3
H22 -0.1 0.0 0.1

O=C(NCF)NCF

Positions:
O1 1.290 -0.508 0.506
C2 0.235 -0.088 0.096
N3 -0.975 -0.717 0.328
C4 -1.041 -1.759 1.282
F5 -1.201 -1.258 2.568
N6 0.117 1.069 -0.654
C7 1.285 1.659 -1.192
F8 1.655 1.052 -2.387
H9 -1.815 -0.182 0.186
H10 -1.902 -2.390 1.083
H11 -0.112 -2.317 1.255
H12 -0.734 1.205 -1.170
H13 2.099 1.529 -0.487
H14 1.047 3.020 -1.482

Forces:
O1 1.1 -0.3 0.2
C2 0.3 -0.5 1.2
N3 -0.1 1.2 -0.7
C4 -0.5 -0.7 0.4
F5 0.2 0.0 -0.2
N6 1.3 7.1 -5.4
C7 -16.3 78.9 -23.7
F8 -3.9 8.4 8.0
H9 0.0 -0.2 0.0
H10 0.5 0.3 0.0
H11 0.0 0.1 0.1
H12 -0.3 0.3 -0.4
H13 0.2 6.1 -1.7
H14 17.6 -100.7 22.3